Conformers, computed (gas phase, atoms numbered as in the SMILES, hydrogens last, from a machine-learned potential, ±0.1 kcal/mol)

c1cc(/N=N/[C@@H]2CC[C@@H]3CCNC[C@H]3C2)ncn1

{"conformer": "1", "shape": "C2-C3-N4-N5 -3°; N4-N5-C6-C7 136°", "delta_e_kcal_per_mol": 0.00}
{"conformer": "2", "shape": "C2-C3-N4-N5 28°; N4-N5-C6-C7 -114°", "delta_e_kcal_per_mol": 3.81}
{"conformer": "3", "shape": "C2-C3-N4-N5 35°; N4-N5-C6-C7 -108°", "delta_e_kcal_per_mol": 3.85}
{"conformer": "4", "shape": "C2-C3-N4-N5 -30°; N4-N5-C6-C7 -120°", "delta_e_kcal_per_mol": 3.99}
{"conformer": "5", "shape": "C2-C3-N4-N5 31°; N4-N5-C6-C7 -118°", "delta_e_kcal_per_mol": 4.08}

c1cc(/N=N/[C@@H]2CC[C@H]3CCNC[C@H]3C2)ncn1

{"conformer": "1", "shape": "C2-C3-N4-N5 -32°; N4-N5-C6-C7 -125°; N5 on C6 equatorial; C10 on C9 equatorial; C13 on C14 axial; C8 on C9 axial; C15 on C14 equatorial", "delta_e_kcal_per_mol": 0.00}
{"conformer": "2", "shape": "C2-C3-N4-N5 33°; N4-N5-C6-C7 -107°", "delta_e_kcal_per_mol": 3.84}
{"conformer": "3", "shape": "C2-C3-N4-N5 139°; N4-N5-C6-C7 -107°", "delta_e_kcal_per_mol": 4.70}
{"conformer": "4", "shape": "C2-C3-N4-N5 -8°; N4-N5-C6-C7 114°", "delta_e_kcal_per_mol": 5.09}